# Calculated electron affinities of radicals (isolated molecules, 298.15 K, ±0.5 kcal/mol)

radical: anion; electron affinity (kcal/mol)
- CCc1ccnc([O])c1: CCc1ccnc([O-])c1; 61.7